Conformers, calculated (gas phase, atoms numbered as in the SMILES, hydrogens last, machine-learned potential, ±0.004 eV)

CC(=O)O[C@H]1CCC[C@@H]1C(=O)O

conformer: shape | relative energy (eV)
1: C1-C2-O4-C5 -176°; C2-O4-C5-C6 173°; C8-C9-C10-O11 -3°; C9-C10-O12-H24 2°; hydrogen bond O12-H···O3 1.80 Å | 0.000
2: C1-C2-O4-C5 -177°; C2-O4-C5-C6 170°; C8-C9-C10-O11 2°; C9-C10-O12-H24 2°; hydrogen bond O12-H···O3 1.79 Å | 0.011
3: C1-C2-O4-C5 180°; C2-O4-C5-C6 83°; C8-C9-C10-O11 -16°; C9-C10-O12-H24 177° | 0.103
4: C1-C2-O4-C5 179°; C2-O4-C5-C6 80°; C8-C9-C10-O11 -103°; C9-C10-O12-H24 -177° | 0.103
5: C1-C2-O4-C5 178°; C2-O4-C5-C6 83°; C8-C9-C10-O11 -16°; C9-C10-O12-H24 178° | 0.110

O=[N+]([O-])[C@H](Cl)CCC1CC1

1: O1-N2-C4-Cl5 -109°; N2-C4-C6-C7 -62°; C4-C6-C7-C8 -66°; C6-C7-C8-C9 91° | 0.000
2: O1-N2-C4-Cl5 41°; N2-C4-C6-C7 -173°; C4-C6-C7-C8 61°; C6-C7-C8-C9 -90° | 0.009
3: O1-N2-C4-Cl5 -123°; N2-C4-C6-C7 -57°; C4-C6-C7-C8 -58°; C6-C7-C8-C9 -146° | 0.017
4: O1-N2-C4-Cl5 -116°; N2-C4-C6-C7 -60°; C4-C6-C7-C8 -179°; C6-C7-C8-C9 83° | 0.023
5: O1-N2-C4-Cl5 45°; N2-C4-C6-C7 -172°; C4-C6-C7-C8 180°; C6-C7-C8-C9 84° | 0.036

O=[N+]([O-])c1cncc(/C=C/[C@H]2CNCCCC[C@H]2F)n1

1: O1-N2-C4-C5 -176°; C7-C8-C9-C10 -177°; C9-C10-C11-C12 140° | 0.000
2: O1-N2-C4-C5 175°; C7-C8-C9-C10 -176°; C9-C10-C11-C12 -116° | 0.023
3: O1-N2-C4-C5 -176°; C7-C8-C9-C10 -178°; C9-C10-C11-C12 115° | 0.027
4: O1-N2-C4-C5 3°; C7-C8-C9-C10 -18°; C9-C10-C11-C12 129° | 0.053
5: O1-N2-C4-C5 -177°; C7-C8-C9-C10 -10°; C9-C10-C11-C12 8° | 0.065

O=[N+]([O-])c1cncc(/C=C/[C@H]2CNCCCC[C@@H]2F)n1

1: O1-N2-C4-C5 -176°; C7-C8-C9-C10 -175°; C9-C10-C11-C12 122° | 0.000
2: O1-N2-C4-C5 -2°; C7-C8-C9-C10 -20°; C9-C10-C11-C12 103° | 0.050
3: O1-N2-C4-C5 -179°; C7-C8-C9-C10 -6°; C9-C10-C11-C12 -5° | 0.057
4: O1-N2-C4-C5 1°; C7-C8-C9-C10 177°; C9-C10-C11-C12 -8° | 0.102